Proton affinities of CS(=O)(=O)CNC(=O)c1cccc([N+](=O)[O-])c1 (computed, isolated molecules, 298.15 K, from a machine-learned potential, ±0.6 kcal/mol)

ion formed: atom; proton affinity (kcal/mol)
CS(=O)(=O)CNC(=[OH+])c1cccc([N+](=O)[O-])c1: O; 207.6